Bond lengths and angles, calculated (isolated molecules, atoms numbered as in the SMILES, hydrogens last)

**CO[C@H]1CC[C@@H]([N+](=O)[O-])C1=O**

bond: length (Å)
- C1-O2: 1.420
- O2-C3: 1.412
- C3-C4: 1.516
- C4-C5: 1.537
- C5-C6: 1.524
- C6-N7: 1.489
- N7=O8: 1.220
- N7-O9: 1.221
- C6-C10: 1.540
- C10=O11: 1.201
- C10-C3: 1.532
- C1-H12: 1.090
- C1-H13: 1.093
- C1-H14: 1.085
- C3-H15: 1.093
- C4-H16: 1.087
- C4-H17: 1.091
- C5-H18: 1.088
- C5-H19: 1.086
- C6-H20: 1.088

angle: value (degrees)
- C1-O2-C3: 113.7
- O2-C3-C4: 107.0
- O2-C3-C10: 108.1
- C4-C3-C10: 103.0
- C3-C4-C5: 103.8
- C4-C5-C6: 102.8
- C5-C6-N7: 113.5
- C5-C6-C10: 104.8
- N7-C6-C10: 110.3
- C6-N7-O8: 117.6
- C6-N7-O9: 116.7
- O8-N7-O9: 125.7
- C6-C10-O11: 125.0
- C6-C10-C3: 107.8

**O=C(Cc1ccco1)[C@H](O)c1ccc(F)cc1**

bond: length (Å)
- O1=C2: 1.211
- C2-C3: 1.516
- C3-C4: 1.484
- C4:C5: 1.356
- C5:C6: 1.433
- C6:C7: 1.354
- C7:O8: 1.361
- C2-C9: 1.529
- C9-O10: 1.401
- C9-C11: 1.513
- C11:C12: 1.390
- C12:C13: 1.392
- C13:C14: 1.381
- C14-F15: 1.343
- C14:C16: 1.385
- C16:C17: 1.388
- O8:C4: 1.364
- C17:C11: 1.395
- C3-H18: 1.089
- C3-H19: 1.091
- C5-H20: 1.076
- C6-H21: 1.075
- C7-H22: 1.074
- C9-H23: 1.095
- O10-H24: 0.968
- C12-H25: 1.082
- C13-H26: 1.080
- C16-H27: 1.080
- C17-H28: 1.082

angle: value (degrees)
- O1-C2-C3: 121.5
- O1-C2-C9: 119.3
- C3-C2-C9: 119.2
- C2-C3-C4: 113.8
- C3-C4-C5: 133.7
- C3-C4-O8: 116.1
- C5-C4-O8: 110.1
- C4-C5-C6: 106.4
- C5-C6-C7: 106.0
- C6-C7-O8: 110.6
- C7-O8-C4: 106.9
- C2-C9-O10: 109.2
- C2-C9-C11: 109.9
- O10-C9-C11: 111.5